Distorted molecules, computed positions (Å) and forces (kcal/mol/Å, ±0.2). Atoms in the order of the SMILES, hydrogens last

## N#Cc1ccc(-c2cc[nH]n2)cc1

Energy above the relaxed shape: 46.4 kcal/mol

20
positions, forces
N -3.971 2.557 -2.569 -156.2 104.4 -98.6
C -3.160 2.009 -2.082 194.1 -130.6 136.8
C -2.047 1.284 -1.267 -68.7 76.6 -93.7
C -0.914 1.015 -1.982 40.5 -45.6 38.9
C 0.086 0.314 -1.291 -1.2 22.1 -48.4
C -0.030 0.025 0.036 19.1 -27.4 28.0
C 1.044 -0.686 0.783 -15.2 25.7 -108.1
C 2.303 -1.125 0.215 -54.8 -23.0 154.7
C 2.866 -1.777 1.317 11.2 27.8 1.1
N 2.029 -1.598 2.378 -50.1 1.9 21.9
N 0.761 -0.961 1.988 93.1 -44.5 69.6
C -1.170 0.321 0.721 -78.0 70.8 24.0
C -2.209 1.147 0.051 30.7 -77.1 63.0
H -0.782 1.195 -3.002 -3.9 9.3 -30.2
H 0.960 0.016 -1.851 3.5 0.7 2.7
H 2.649 -1.097 -0.699 35.9 7.7 -101.0
H 3.902 -2.152 1.422 -24.4 0.5 2.6
H 2.082 -1.815 3.391 8.5 -1.2 -35.7
H -1.297 0.159 1.830 8.1 -1.8 -36.0
H -3.183 1.349 0.477 7.6 3.6 8.4

## C[C@@](O)(C#N)c1ccccc1

Energy above the relaxed shape: 100.0 kcal/mol

20
positions, forces
C 2.040 1.142 -0.315 -88.4 -77.7 -172.4
C 0.881 1.234 0.579 8.7 -146.9 -40.4
O 1.520 0.937 1.716 -53.6 -31.7 179.0
C 0.180 2.377 0.654 -135.6 224.8 -32.9
N -0.520 3.368 0.522 77.2 -108.8 21.3
C -0.152 0.077 0.172 70.1 -24.9 -17.1
C 0.370 -1.328 0.365 -101.0 41.0 2.7
C -0.530 -2.366 0.122 13.2 89.9 -37.9
C -1.707 -2.137 -0.601 -7.0 -11.0 10.8
C -2.128 -0.910 -0.890 41.6 117.1 -16.7
C -1.193 0.328 -0.665 -21.2 -215.4 56.3
H 2.619 1.877 -0.238 120.6 133.8 41.5
H 2.599 0.208 -0.499 -18.9 5.0 22.8
H 1.726 1.453 -1.455 2.1 -25.0 52.7
H 0.751 0.821 2.537 75.9 11.3 -75.5
H 1.123 -1.530 1.049 39.7 0.8 17.8
H -0.259 -3.296 0.349 23.4 -84.3 21.9
H -2.383 -2.884 -0.919 -7.0 -28.9 4.8
H -3.097 -0.686 -1.338 8.7 -6.6 -1.9
H -1.573 1.161 -0.930 -48.4 137.5 -36.8

## CC#C[C@@H](C=O)/C=C\CCl

Energy above the relaxed shape: 109.1 kcal/mol

19
positions, forces
C -0.891 -3.147 2.364 190.3 -40.8 -152.7
C -0.456 -1.899 1.685 16.3 76.2 -75.2
C -0.097 -0.924 0.945 -86.3 -260.8 196.1
C 0.180 0.170 0.339 87.4 217.5 -104.5
C 1.639 0.108 -0.230 91.8 162.1 95.2
O 2.549 1.189 0.084 -122.1 -152.9 -55.1
C -0.550 0.260 -0.968 -58.2 89.7 -74.0
C -0.766 1.485 -1.760 68.5 -104.0 93.7
C -0.027 2.735 -1.530 14.4 32.1 43.2
Cl 1.136 3.211 -2.958 -31.8 -10.7 29.4
H -1.328 -3.897 1.719 -6.0 5.2 -6.7
H 0.175 -3.614 2.676 -56.0 15.8 -8.5
H -1.376 -3.001 3.139 -108.3 33.8 166.6
H 0.188 1.221 0.944 -8.3 -58.8 -26.6
H 1.914 -0.858 -0.573 19.7 -12.6 -20.0
H -1.123 -0.631 -1.334 16.8 19.0 13.0
H -1.276 1.285 -2.618 -34.3 0.8 -53.0
H -0.803 3.573 -1.330 39.6 -22.2 -15.0
H 0.695 2.619 -0.604 -33.5 10.8 -46.0